**Heats of reaction (computed, gas phase, 298.15 K, machine-learned potential, ±0.03 eV)**

reaction: heat of reaction (eV); ΔG (eV)
C1CC2CCSC2C1 + ClCl = ClC1CC2CCCC2S1 + Cl: -1.310; -1.289